# Electron affinities of radicals, computed (isolated molecules, 298.15 K, ±3 kJ/mol)

radical: anion | electron affinity (kJ/mol)
- Cc1c(Cl)c(C[NH])c(F)c(C=NC2CCCC2)c1P(C)C: Cc1c(Cl)c(C[NH-])c(F)c(C=NC2CCCC2)c1P(C)C | 127
- Cc1[nH]ncc1CC[O]: Cc1[nH]ncc1CC[O-] | 208
- Cc1c(F)cc(CC[O])c2c1C(N(C)C)CCC2: Cc1c(F)cc(CC[O-])c2c1C(N(C)C)CCC2 | 216
- Cc1c(CN)c(Nc2cccnc2)nc2cc([NH])cc(CCO)c12: Cc1c(CN)c(Nc2cccnc2)nc2cc([NH-])cc(CCO)c12 | 225
- Cc1c(CN)c(Nc2cccnc2)nc2cc(N)cc(CC[O])c12: Cc1c(CN)c(Nc2cccnc2)nc2cc(N)cc(CC[O-])c12 | 237
- Cc1c(CN)c([N]c2cccnc2)nc2cc(N)cc(CCO)c12: Cc1c(CN)c([N-]c2cccnc2)nc2cc(N)cc(CCO)c12 | 272
- Cc1c(C[O])ncnc1C(=O)Cc1nnc([N+](=O)[O-])n1C=O: Cc1c(C[O-])ncnc1C(=O)Cc1nnc([N+](=O)[O-])n1C=O | 276
- CC1=C(CCO)C=N[N]1: Cc1[n-]ncc1CCO | 290
- Cc1c(CNC(=O)[N]c2ccccc2)c(O)cc(F)c1[N+](=O)[O-]: Cc1c(CNC(=O)[N-]c2ccccc2)c(O)cc(F)c1[N+](=O)[O-] | 321
- Cc1c(C[N]C(=O)Nc2ccccc2)c(O)cc(F)c1[N+](=O)[O-]: Cc1c(C[N-]C(=O)Nc2ccccc2)c(O)cc(F)c1[N+](=O)[O-] | 363
- Cc1c(CO)ncnc1C(=O)[CH]c1nnc([N+](=O)[O-])n1C=O: Cc1c(CO)ncnc1C(=O)[CH-]c1nnc([N+](=O)[O-])n1C=O | 364
- Cc1c(CNC(=O)Nc2ccccc2)c([O])cc(F)c1[N+](=O)[O-]: Cc1c(CNC(=O)Nc2ccccc2)c([O-])cc(F)c1[N+](=O)[O-] | 374
- Cc1c(C([O])=O)c(SC2(C)CS2)cc2ccc(Br)cc12: Cc1c(C(=O)[O-])c(SC2(C)CS2)cc2ccc(Br)cc12 | 403
- CC1=C([N+](=O)[O-])N=N[N]1: Cc1[n-]nnc1[N+](=O)[O-] | 424